## Conformers of C=CCC(=O)C(=O)Cc1ccc(N)cc1 (calculated, gas phase, atoms numbered as in the SMILES, hydrogens last, machine-learned potential, ±0.1 kcal/mol)

| conformer | shape | ΔE (kcal/mol) |
| --- | --- | --- |
| 1 | C1-C2-C3-C4 -103°; C2-C3-C4-O5 118°; C3-C4-C6-O7 -36°; C4-C6-C8-C9 -69°; C6-C8-C9-C10 97° | 0.00 |
| 2 | C1-C2-C3-C4 -128°; C2-C3-C4-O5 -5°; C3-C4-C6-O7 -18°; C4-C6-C8-C9 -76°; C6-C8-C9-C10 -78° | 0.38 |
| 3 | C1-C2-C3-C4 -127°; C2-C3-C4-O5 -5°; C3-C4-C6-O7 -16°; C4-C6-C8-C9 -77°; C6-C8-C9-C10 -80° | 0.38 |
| 4 | C1-C2-C3-C4 125°; C2-C3-C4-O5 5°; C3-C4-C6-O7 -18°; C4-C6-C8-C9 -75°; C6-C8-C9-C10 -80° | 0.38 |
| 5 | C1-C2-C3-C4 -108°; C2-C3-C4-O5 -86°; C3-C4-C6-O7 -1°; C4-C6-C8-C9 -81°; C6-C8-C9-C10 -76° | 0.91 |